Conformers (calculated, gas phase, atoms numbered as in the SMILES, hydrogens last, ±0.004 eV):

**CP(C)O/N=C\NCCCO[C@@]1(Cl)C[C@H]1S**

conformer: shape, energy above the lowest (eV)
1: C1-P2-O4-N5 51°; P2-O4-N5-C6 -177°; N5-C6-N7-C8 -160°; C6-N7-C8-C9 73°; N7-C8-C9-C10 52°, 0.000
2: C1-P2-O4-N5 81°; P2-O4-N5-C6 174°; N5-C6-N7-C8 -160°; C6-N7-C8-C9 78°; N7-C8-C9-C10 179°, 0.014
3: C1-P2-O4-N5 82°; P2-O4-N5-C6 176°; N5-C6-N7-C8 -159°; C6-N7-C8-C9 75°; N7-C8-C9-C10 -177°, 0.032
4: C1-P2-O4-N5 51°; P2-O4-N5-C6 180°; N5-C6-N7-C8 16°; C6-N7-C8-C9 70°; N7-C8-C9-C10 81°, 0.045
5: C1-P2-O4-N5 84°; P2-O4-N5-C6 -180°; N5-C6-N7-C8 162°; C6-N7-C8-C9 152°; N7-C8-C9-C10 -64°, 0.057

**CP(C)O/N=C\c1nnc(N)c(C(N)=O)n1**

1: C1-P2-O4-N5 50°; P2-O4-N5-C6 179°; N5-C6-C7-N8 178°; N9-C10-N11-H24 1°; C10-C12-C13-N14 -180°; hydrogen bond N11-H···O15 1.97 Å, 0.000
2: C1-P2-O4-N5 -177°; P2-O4-N5-C6 -180°; N5-C6-C7-N8 178°; N9-C10-N11-H24 -180°; C10-C12-C13-N14 -180°; hydrogen bond N11-H···O15 1.98 Å, 0.061

**CP(C)O/N=C/c1onnc1Cl**

1: C1-P2-O4-N5 51°; P2-O4-N5-C6 -180°; N5-C6-C7-O8 180°, 0.000
2: C1-P2-O4-N5 51°; P2-O4-N5-C6 180°; N5-C6-C7-O8 0°, 0.006
3: C1-P2-O4-N5 -84°; P2-O4-N5-C6 -179°; N5-C6-C7-O8 3°, 0.061
4: C1-P2-O4-N5 85°; P2-O4-N5-C6 179°; N5-C6-C7-O8 176°, 0.062

**CP(C)O/N=C\c1onnc1Cl**

1: C1-P2-O4-N5 -51°; P2-O4-N5-C6 180°; N5-C6-C7-O8 0°, 0.000
2: C1-P2-O4-N5 51°; P2-O4-N5-C6 -177°; N5-C6-C7-O8 -144°, 0.012
3: C1-P2-O4-N5 -172°; P2-O4-N5-C6 179°; N5-C6-C7-O8 1°, 0.017

**CP(C)ON[C@@H]1CC[C@@H]2CC[C@@](F)([Si](C)(C)C)CC[C@@]2(C)CC1**

1: C1-P2-O4-N5 -52°; P2-O4-N5-C6 -124°; O4-N5-C6-C7 -57°; C11-C12-Si14-C15 -168°, 0.000
2: C1-P2-O4-N5 -177°; P2-O4-N5-C6 -150°; O4-N5-C6-C7 -168°; C11-C12-Si14-C15 -168°, 0.033
3: C1-P2-O4-N5 -50°; P2-O4-N5-C6 -146°; O4-N5-C6-C7 -164°; C11-C12-Si14-C15 74°, 0.043
4: C1-P2-O4-N5 79°; P2-O4-N5-C6 -131°; O4-N5-C6-C7 -57°; C11-C12-Si14-C15 74°, 0.050
5: C1-P2-O4-N5 -51°; P2-O4-N5-C6 -143°; O4-N5-C6-C7 73°; C11-C12-Si14-C15 70°, 0.091

**CP(C)ON[C@@H]1CC[C@H]2CC[C@@](F)([Si](C)(C)C)CC[C@@]2(C)CC1**

1: C1-P2-O4-N5 51°; P2-O4-N5-C6 142°; O4-N5-C6-C7 58°; C11-C12-Si14-C15 72°, 0.000
2: C1-P2-O4-N5 -79°; P2-O4-N5-C6 136°; O4-N5-C6-C7 -177°; C11-C12-Si14-C15 74°, 0.022
3: C1-P2-O4-N5 -178°; P2-O4-N5-C6 122°; O4-N5-C6-C7 58°; C11-C12-Si14-C15 -169°, 0.033
4: C1-P2-O4-N5 -85°; P2-O4-N5-C6 147°; O4-N5-C6-C7 58°; C11-C12-Si14-C15 -167°, 0.042
5: C1-P2-O4-N5 50°; P2-O4-N5-C6 143°; O4-N5-C6-C7 -67°; C11-C12-Si14-C15 -50°, 0.124